**Calculated bond strengths (isolated molecules, 298.15 K, machine-learned potential, ±0.5 kcal/mol)**

COCN(C)C(=O)CCN

bond	radicals formed	bond dissociation enthalpy (kcal/mol)
C-C	[CH2]C(=O)N(C)COC + [CH2]N	81.0
C-O	C[O] + [CH2]N(C)C(=O)CCN	81.2
C-O	[CH3] + CN(C[O])C(=O)CCN	84.2
C-C	COCN(C)[C]=O + [CH2]CN	87.2
C-N	[CH2]CC(=O)N(C)COC + [NH2]	87.5
C-N	[CH2]OC + C[N]C(=O)CCN	90.8
C-N	COC[N]C(=O)CCN + [CH3]	90.8
C-N	C[N]COC + NCC[C]=O	92.7
C-H	[CH2]N(COC)C(=O)CCN + [H]	93.3
C-H	COCN(C)C(=O)C[CH]N + [H]	93.4
C-H	CO[CH]N(C)C(=O)CCN + [H]	94.6
C-H	COCN(C)C(=O)[CH]CN + [H]	95.8
C-H	[CH2]OCN(C)C(=O)CCN + [H]	96.8
N-H	COCN(C)C(=O)CC[NH] + [H]	101.4

COCN(C)C(=O)CCO

bond	radicals formed	bond dissociation enthalpy (kcal/mol)
C-O	C[O] + [CH2]N(C)C(=O)CCO	81.4
C-O	[CH3] + CN(C[O])C(=O)CCO	84.4
C-C	[CH2]C(=O)N(C)COC + [CH2]O	86.7
C-C	COCN(C)[C]=O + [CH2]CO	88.6
C-N	[CH2]OC + C[N]C(=O)CCO	91.2
C-N	COC[N]C(=O)CCO + [CH3]	91.5
C-H	[CH2]N(COC)C(=O)CCO + [H]	93.6
C-N	C[N]COC + O=[C]CCO	93.9
C-H	CO[CH]N(C)C(=O)CCO + [H]	94.6
C-H	COCN(C)C(=O)C[CH]O + [H]	94.7
C-H	COCN(C)C(=O)[CH]CO + [H]	96.6
C-O	[CH2]CC(=O)N(C)COC + [OH]	97.5
C-H	[CH2]OCN(C)C(=O)CCO + [H]	97.6
O-H	COCN(C)C(=O)CC[O] + [H]	108.5

COCN(C)C(=O)CCl

bond	radicals formed	bond dissociation enthalpy (kcal/mol)
C-Cl	[CH2]C(=O)N(C)COC + [Cl]	78.1
C-C	COCN(C)[C]=O + [CH2]Cl	80.7
C-O	C[O] + [CH2]N(C)C(=O)CCl	81.9
C-O	[CH3] + CN(C[O])C(=O)CCl	84.7
C-N	[CH2]OC + C[N]C(=O)CCl	90.3
C-N	COC[N]C(=O)CCl + [CH3]	90.7
C-N	C[N]COC + O=[C]CCl	91.6
C-H	COCN(C)C(=O)[CH]Cl + [H]	93.4
C-H	[CH2]N(COC)C(=O)CCl + [H]	93.8
C-H	CO[CH]N(C)C(=O)CCl + [H]	95.1
C-H	[CH2]OCN(C)C(=O)CCl + [H]	97.2

COCN(C)C(=O)CN

bond	radicals formed	bond dissociation enthalpy (kcal/mol)
C-C	COCN(C)[C]=O + [CH2]N	77.9
C-H	COCN(C)C(=O)[CH]N + [H]	80.1
C-O	C[O] + [CH2]N(C)C(=O)CN	80.8
C-N	[CH2]C(=O)N(C)COC + [NH2]	82.5
C-O	[CH3] + CN(C[O])C(=O)CN	83.8
C-N	[CH2]OC + C[N]C(=O)CN	89.6
C-N	COC[N]C(=O)CN + [CH3]	89.7
C-N	C[N]COC + NC[C]=O	90.9
C-H	[CH2]N(COC)C(=O)CN + [H]	92.9
C-H	CO[CH]N(C)C(=O)CN + [H]	94.4
C-H	[CH2]OCN(C)C(=O)CN + [H]	97.0
N-H	COCN(C)C(=O)C[NH] + [H]	99.5